Computed conformers of CN(C[Si](C)(C)C)C1CC1 (isolated molecules, atoms numbered as in the SMILES, hydrogens last, ±0.4 kJ/mol)

conformer: shape | ΔE (kJ/mol)
- 1: C1-N2-C3-Si4 -89°; N2-C3-Si4-C5 56°; C1-N2-C8-C9 153° | 0.0
- 2: C1-N2-C3-Si4 167°; N2-C3-Si4-C5 77°; C1-N2-C8-C9 -75° | 2.5
- 3: C1-N2-C3-Si4 -172°; N2-C3-Si4-C5 44°; C1-N2-C8-C9 15° | 16.1
- 4: C1-N2-C3-Si4 -93°; N2-C3-Si4-C5 52°; C1-N2-C8-C9 -89° | 18.0